**Calculated conformers (gas phase, atoms numbered as in the SMILES, hydrogens last, machine-learned potential, ±0.4 kJ/mol)**

**C#C[C@@]1(S(=O)(=O)c2conn2)C[C@H]1[C@@H](C)CNCc1ccccc1**

conformer: shape | energy above the lowest (kJ/mol)
1: C2-C3-S4-O5 179°; C3-S4-C7-C8 107°; C12-C13-C14-C15 149°; C13-C14-C16-N17 61°; C14-C16-N17-C18 177° | 0.0
2: C2-C3-S4-O5 -47°; C3-S4-C7-C8 -111°; C12-C13-C14-C15 153°; C13-C14-C16-N17 64°; C14-C16-N17-C18 74° | 3.3
3: C2-C3-S4-O5 180°; C3-S4-C7-C8 109°; C12-C13-C14-C15 152°; C13-C14-C16-N17 173°; C14-C16-N17-C18 -86° | 3.3
4: C2-C3-S4-O5 -173°; C3-S4-C7-C8 113°; C12-C13-C14-C15 18°; C13-C14-C16-N17 61°; C14-C16-N17-C18 175° | 5.2
5: C2-C3-S4-O5 69°; C3-S4-C7-C8 109°; C12-C13-C14-C15 153°; C13-C14-C16-N17 -61°; C14-C16-N17-C18 157° | 11.9

**C#C[C@@]1(S(=O)(=O)c2conn2)C[C@H]1[C@H](C)CNCc1ccccc1**

1: C2-C3-S4-O5 180°; C3-S4-C7-C8 -102°; C12-C13-C14-C15 -72°; C13-C14-C16-N17 -54°; C14-C16-N17-C18 -174° | 0.0
2: C2-C3-S4-O5 179°; C3-S4-C7-C8 -107°; C12-C13-C14-C15 -91°; C13-C14-C16-N17 -175°; C14-C16-N17-C18 157° | 0.1
3: C2-C3-S4-O5 178°; C3-S4-C7-C8 -109°; C12-C13-C14-C15 -91°; C13-C14-C16-N17 -168°; C14-C16-N17-C18 166° | 2.4
4: C2-C3-S4-O5 49°; C3-S4-C7-C8 113°; C12-C13-C14-C15 -60°; C13-C14-C16-N17 -61°; C14-C16-N17-C18 -64° | 2.5
5: C2-C3-S4-O5 -175°; C3-S4-C7-C8 115°; C12-C13-C14-C15 -82°; C13-C14-C16-N17 61°; C14-C16-N17-C18 116° | 5.8

**CS(=O)(=O)C(=O)C(=O)OC(F)(F)F**

1: C1-S2-C5-O6 0°; S2-C5-C7-O8 0°; C5-C7-O9-C10 -179°; C7-O9-C10-F11 -61° | 0.0
2: C1-S2-C5-O6 113°; S2-C5-C7-O8 44°; C5-C7-O9-C10 -178°; C7-O9-C10-F11 -61° | 5.4
3: C1-S2-C5-O6 -27°; S2-C5-C7-O8 61°; C5-C7-O9-C10 8°; C7-O9-C10-F11 42° | 19.1

**S[C@H]1CC[C@@H](c2ccccc2)CC1**

1: H14-S1-C2-C3 175°; C4-C5-C6-C7 61°; S1 on C2 axial; C6 on C5 equatorial | 0.0
2: H14-S1-C2-C3 -64°; C4-C5-C6-C7 -118°; S1 on C2 axial; C6 on C5 equatorial | 0.7
3: H14-S1-C2-C3 65°; C4-C5-C6-C7 -110° | 23.1
4: H14-S1-C2-C3 -62°; C4-C5-C6-C7 56° | 23.2
5: H14-S1-C2-C3 64°; C4-C5-C6-C7 65° | 25.0

**CC[C@@H]1C[C@H]1C(F)(F)F**

1: C1-C2-C3-C4 153°; C4-C5-C6-F7 35° | 0.0
2: C1-C2-C3-C4 -84°; C4-C5-C6-F7 35° | 0.6
3: C1-C2-C3-C4 35°; C4-C5-C6-F7 154° | 5.8

**C#CC/C(=C/S)C1CC1**

1: C2-C3-C4-C5 -119°; C4-C5-S6-H14 -2°; C3-C4-C7-C8 53° | 0.0
2: C2-C3-C4-C5 -119°; C4-C5-S6-H14 -179°; C3-C4-C7-C8 56° | 0.3
3: C2-C3-C4-C5 109°; C4-C5-S6-H14 21°; C3-C4-C7-C8 8° | 0.5
4: C2-C3-C4-C5 101°; C4-C5-S6-H14 -177°; C3-C4-C7-C8 43° | 3.1